Enthalpies of isomers, calculated (gas phase, 298.15 K)

C11H17N3S (±1 kJ/mol)

| isomer | ΔH relative to the lowest isomer listed (kJ/mol) |
| --- | --- |
| CCN1c2nnsc2C[C@@H]2CCCC[C@H]21 | 0.0 |
| CCN1c2nnsc2C[C@@H]2CCCC[C@@H]21 | 6.3 |

C11H14FNO2 (±3 kJ/mol)

| isomer | ΔH relative to the lowest isomer listed (kJ/mol) |
| --- | --- |
| O=CN(CCCO)Cc1ccc(F)cc1 | 0.0 |
| N=C(Cc1ccc(F)cc1)OCCCO | 39.7 |
| COc1ccc(CN(C=O)CCF)cc1 | 45.1 |
| COCCOC(=N)Cc1ccc(F)cc1 | 87.1 |

C12H17NS (±1 kJ/mol)

| isomer | ΔH relative to the lowest isomer listed (kJ/mol) |
| --- | --- |
| CS[C@@H]1CC[C@H](c2ccc(N)cc2)C1 | 0.0 |
| CS[C@@H]1CC[C@@H](c2ccc(N)cc2)C1 | 2.3 |

C10H12BrClS (±2 kJ/mol)

| isomer | ΔH relative to the lowest isomer listed (kJ/mol) |
| --- | --- |
| CS[C@@H](Br)CCc1ccc(Cl)cc1 | 0.0 |
| CC(C)(C)Sc1cc(Br)ccc1Cl | 2.6 |

C10H14FN (±0.9 kJ/mol)

| isomer | ΔH relative to the lowest isomer listed (kJ/mol) |
| --- | --- |
| C=C[C@H](CC#N)C[C@@H](C=C)CF | 0.0 |
| C=C[C@@H](CF)C[C@@H](C=C)CC#N | 4.3 |

C10H15ClO (±0.9 kJ/mol)

| isomer | ΔH relative to the lowest isomer listed (kJ/mol) |
| --- | --- |
| C=CO[C@@H](/C=C/CCl)C1CCC1 | 0.0 |
| C=CO[C@@H](/C=C\CCl)C1CCC1 | 4.7 |

C7H12O2 (±1.7 kJ/mol)

| isomer | ΔH relative to the lowest isomer listed (kJ/mol) |
| --- | --- |
| CCCC(=O)CC(C)=O | 0.0 |
| CC(=O)C[C@@H](O)C1CC1 | 82.9 |
| C=C(C)C[C@@H](O)[C@@H]1CO1 | 173.3 |
| C=C(C)[C@@H](O)C[C@H]1CO1 | 176.6 |
| CC#C[C@@H](O)CCCO | 181.9 |
| CC#C[C@@H](O)CCOC | 220.2 |

C11H12O3 (±3 kJ/mol)

| isomer | ΔH relative to the lowest isomer listed (kJ/mol) |
| --- | --- |
| C=Cc1cc(C(=O)O)c(C)cc1OC | 0.0 |
| CCOc1ccc(C=O)cc1C(C)=O | 25.7 |
| O=C(C[C@@H](O)c1ccccc1)[C@@H]1CO1 | 117.1 |
| CC#Cc1ccc(O)c(CO)c1OC | 181.0 |
| C#CCO[C@@]1(OC)CCc2occc21 | 321.5 |